Computed proton affinities (gas phase, 298.15 K, ±0.02 eV)

Cc1ccc(CNC(=O)C(N)S(C)=O)cc1:

ion formed: atom; proton affinity (eV)
Cc1ccc(CNC(=O)C([NH3+])S(C)=O)cc1: N; 9.538
Cc1ccc(CNC(=[OH+])C(N)S(C)=O)cc1: O; 9.515
Cc1ccc(CNC(=O)C(N)S(C)=[OH+])cc1: O; 9.459

N#CC(N)C(=O)NCBr:

N#CC([NH3+])C(=O)NCBr: N; 8.805
N#CC(N)C(=[OH+])NCBr: O; 8.775
[NH+]#CC(N)C(=O)NCBr: N; 8.206

N#CC(N)C(=O)NCC1CC1:

N#CC(N)C(=[OH+])NCC1CC1: O; 9.238
N#CC([NH3+])C(=O)NCC1CC1: N; 9.132
[NH+]#CC(N)C(=O)NCC1CC1: N; 8.412

N#CC(N)C(=O)NCC1CCC1:

N#CC(N)C(=[OH+])NCC1CCC1: O; 9.242
N#CC([NH3+])C(=O)NCC1CCC1: N; 9.131
[NH+]#CC(N)C(=O)NCC1CCC1: N; 8.425

N#CC(N)C(=O)NCCN:

N#CC(N)C(=O)NCC[NH3+]: N; 9.902
N#CC([NH3+])C(=O)NCCN: N; 9.210
[NH+]#CC(N)C(=O)NCCN: N; 8.532

N#CC(N)C(=O)NCCO:

N#CC(N)C(=[OH+])NCCO: O; 9.352
N#CC([NH3+])C(=O)NCCO: N; 9.201
[NH+]#CC(N)C(=O)NCCO: N; 8.434

N#CC(N)C(=O)NCCc1ccccc1:

N#CC([NH3+])C(=O)NCCc1ccccc1: N; 9.390
N#CC(N)C(=[OH+])NCCc1ccccc1: O; 9.311
[NH+]#CC(N)C(=O)NCCc1ccccc1: N; 8.448

N#CC(N)C(=O)NCF:

N#CC([NH3+])C(=O)NCF: N; 8.783
N#CC(N)C(=[OH+])NCF: O; 8.707
[NH+]#CC(N)C(=O)NCF: N; 8.196